## Calculated geometry (gas phase, Å, at the energy minimum)

25
C10H11NO2S
H 0.150 0.282 1.926
C 2.039 1.182 1.494
H -2.774 -1.644 1.186
C 4.201 2.137 0.852
C -3.578 -1.032 0.781
H 3.654 0.987 -1.486
H -1.425 0.673 -1.649
H -1.746 0.887 0.084
C 2.879 0.836 -0.749
C 0.751 -0.093 -0.104
H -0.773 -1.471 0.420
H -1.131 -2.049 -1.800
C 1.742 0.102 -1.061
O -2.987 -1.950 -1.614
H -4.509 -1.592 0.792
C -0.508 -0.849 -0.444
H -3.694 -0.106 1.341
H 2.167 1.597 2.483
C -1.637 0.152 -0.716
O -0.276 -1.648 -1.575
N 5.148 2.749 1.118
C 3.027 1.381 0.527
H 1.621 -0.336 -2.039
S -3.251 -0.644 -0.939
C 0.910 0.447 1.172

Structure: C[S@](=O)C[C@@H](O)c1ccc(C#N)cc1